# Bond lengths and angles, calculated (gas phase, atoms numbered as in the SMILES, hydrogens last)

## N#C[C@@]1(O)C[C@@H](NN)SCS1

bond: length (Å)
N1#C2: 1.156
C2-C3: 1.478
C3-O4: 1.407
C3-C5: 1.529
C5-C6: 1.520
C6-N7: 1.443
N7-N8: 1.423
C6-S9: 1.843
S9-C10: 1.798
C10-S11: 1.803
S11-C3: 1.827
O4-H12: 0.963
C5-H13: 1.088
C5-H14: 1.092
C6-H15: 1.089
N7-H16: 1.010
N8-H17: 1.010
N8-H18: 1.016
C10-H19: 1.088
C10-H20: 1.088

angle: value (degrees)
N1-C2-C3: 179.1
C2-C3-O4: 110.7
C2-C3-C5: 108.7
C2-C3-S11: 104.4
O4-C3-C5: 107.0
O4-C3-S11: 112.2
C5-C3-S11: 113.8
C3-C5-C6: 114.4
C5-C6-N7: 109.8
C5-C6-S9: 112.6
N7-C6-S9: 110.3
C6-N7-N8: 116.6
C6-S9-C10: 98.8
S9-C10-S11: 114.8

## N#C[C@@]1(O)CC[C@@H](Cl)[C@@H]1NS(=O)(=O)c1cccc(C(F)(F)F)n1

bond: length (Å)
N1#C2: 1.157
C2-C3: 1.474
C3-O4: 1.408
C3-C5: 1.529
C5-C6: 1.525
C6-C7: 1.522
C7-Cl8: 1.794
C7-C9: 1.547
C9-N10: 1.448
N10-S11: 1.621
S11=O12: 1.424
S11=O13: 1.422
S11-C14: 1.788
C14:C15: 1.389
C15:C16: 1.387
C16:C17: 1.389
C17:C18: 1.386
C18-C19: 1.512
C19-F20: 1.334
C19-F21: 1.332
C19-F22: 1.333
C18:N23: 1.333
C9-C3: 1.577
N23:C14: 1.330
O4-H24: 0.970
C5-H25: 1.089
C5-H26: 1.086
C6-H27: 1.091
C6-H28: 1.086
C7-H29: 1.084
C9-H30: 1.087
N10-H31: 1.012
C15-H32: 1.079
C16-H33: 1.080
C17-H34: 1.078

angle: value (degrees)
N1-C2-C3: 178.3
C2-C3-O4: 110.5
C2-C3-C5: 112.6
C2-C3-C9: 111.1
O4-C3-C5: 107.1
O4-C3-C9: 111.0
C5-C3-C9: 104.3
C3-C5-C6: 102.5
C5-C6-C7: 102.9
C6-C7-Cl8: 109.7
C6-C7-C9: 105.6
Cl8-C7-C9: 109.5
C7-C9-N10: 111.4
C7-C9-C3: 104.7

## N#C[C@@]1(O)CC[C@H](Cl)[C@@H]1NS(=O)(=O)c1cccc(C(F)(F)F)n1

bond: length (Å)
N1#C2: 1.157
C2-C3: 1.479
C3-O4: 1.402
C3-C5: 1.542
C5-C6: 1.529
C6-C7: 1.518
C7-Cl8: 1.790
C7-C9: 1.529
C9-N10: 1.437
N10-S11: 1.615
S11=O12: 1.426
S11=O13: 1.422
S11-C14: 1.787
C14:C15: 1.389
C15:C16: 1.387
C16:C17: 1.389
C17:C18: 1.386
C18-C19: 1.512
C19-F20: 1.333
C19-F21: 1.334
C19-F22: 1.332
C18:N23: 1.333
C9-C3: 1.574
N23:C14: 1.329
O4-H24: 0.970
C5-H25: 1.086
C5-H26: 1.088
C6-H27: 1.086
C6-H28: 1.093
C7-H29: 1.085
C9-H30: 1.091
N10-H31: 1.010
C15-H32: 1.079
C16-H33: 1.080
C17-H34: 1.078

angle: value (degrees)
N1-C2-C3: 178.2
C2-C3-O4: 110.2
C2-C3-C5: 111.4
C2-C3-C9: 109.3
O4-C3-C5: 108.7
O4-C3-C9: 112.3
C5-C3-C9: 104.8
C3-C5-C6: 105.7
C5-C6-C7: 103.8
C6-C7-Cl8: 110.5
C6-C7-C9: 102.4
Cl8-C7-C9: 111.0
C7-C9-N10: 114.6
C7-C9-C3: 104.9